**Enthalpies of isomers of C7H6F2O2 (computed, gas phase, 298.15 K, ±2 kJ/mol)**

isomer: ΔH relative to the lowest isomer listed (kJ/mol)
- O=C[C@@H](c1ccco1)C(F)F: 0.0
- C=C/C=C(/C(=O)C=O)C(F)F: 67.2
- C#CCC(=O)/C=C(\O)C(F)F: 100.3
- C#CCC(=O)C(=O)CC(F)F: 107.9
- C#CC(=O)CCC(=O)C(F)F: 116.0